Conformers (computed, gas phase, atoms numbered as in the SMILES, hydrogens last, from a machine-learned potential, ±0.4 kJ/mol)

C1CC[C@@H]2CCCCO[C@H]2CC1:

conformer  shape                    relative energy (kJ/mol)
1          differs in other angles  0.00
2          differs in other angles  5.44
3          differs in other angles  9.36
4          differs in other angles  11.00
5          differs in other angles  16.77

C1CC[C@@H]2CCCCS[C@@H]2NC1:

conformer  shape                    relative energy (kJ/mol)
1          differs in other angles  0.00
2          differs in other angles  3.31
3          differs in other angles  13.58
4          differs in other angles  14.72
5          differs in other angles  18.22